Computed bonds broken and formed (gas phase, 298.15 K, bond dissociation enthalpies in kJ/mol, ±2 kJ/mol)

CN(C)CN=CCBr + C -> CCN(C)C + N=CCBr; broken C-N in CN(C)CN=CCBr 295.9, C-H in C 438.0; formed C-C in CCN(C)C 339.8, N-H in N=CCBr 382.2; ΔH 733.9 - 722.0 = 11.9 kJ/mol

CN(C)CN=CCN + OO -> NCC=NO + CN(C)CO; broken N-C in CN(C)CN=CCN 289.4, O-O in OO 209.5; formed N-O in NCC=NO 256.4, C-O in CN(C)CO 377.3; ΔH 498.9 - 633.7 = -134.8 kJ/mol

CN(C)CN=CCO + Cl -> CN(C)CN=CC(O)Cl + [H][H]; broken C-H in CN(C)CN=CCO 330.9, Cl-H in Cl 431.1; formed C-Cl in CN(C)CN=CC(O)Cl 278.1, H-H in [H][H] 435.4; ΔH 762.0 - 713.5 = 48.5 kJ/mol

COC(=O)CC=NCF + N -> COC(=O)CN + C=NCF; broken C-C in COC(=O)CC=NCF 369.4, N-H in N 448.6; formed C-N in COC(=O)CN 344.8, C-H in C=NCF 419.0; ΔH 818.0 - 763.8 = 54.2 kJ/mol